One bond to hydrogen stretched or pressed: computed positions (Å) and forces (eV/Å, ±0.009); atoms in the order of the SMILES, hydrogens last

molecule                         bond    relaxed length (Å)  length (Å)  force on H, away from its neighbour (eV/Å)  energy above the relaxed shape (eV)
CC(C)N[C@H](C(=O)O)[N+](=O)[O-]  O8–H21  0.966               1.256       -5.697                                      1.138
CP(C)/C=C/[C@H]1C[C@@H]1CCl      C7–H20  1.081               1.404       -4.702                                      1.028
COC(=O)C/C(O)=C\[C@H]1CO1        C1–H12  1.087               1.413       -4.561                                      1.009
CC(=O)O[C@H](N)C[Si](C)(C)C      C1–H12  1.089               1.307       -3.995                                      0.533

CC(C)N[C@H](C(=O)O)[N+](=O)[O-]:

{"atoms": ["C", "C", "C", "N", "C", "C", "O", "O", "N", "O", "O", "H", "H", "H", "H", "H", "H", "H", "H", "H", "H"],
 "positions": [[-0.261, -1.833, -1.0], [0.198, -1.215, 0.311], [1.373, -1.975, 0.899], [0.624, 0.171, 0.102], [-0.335, 1.073, -0.363], [0.202, 2.495, -0.301], [1.192, 2.816, 0.291], [-0.594, 3.334, -0.974], [-1.631, 1.095, 0.509], [-2.696, 0.978, -0.07], [-1.471, 1.193, 1.713], [-0.505, -2.882, -0.843], [0.535, -1.769, -1.742], [-1.152, -1.347, -1.396], [-0.633, -1.252, 1.028], [1.705, -1.519, 1.831], [1.089, -3.005, 1.11], [2.207, -1.977, 0.198], [1.108, 0.554, 0.904], [-0.721, 0.84, -1.351], [-0.127, 4.49, -0.819]],
 "forces": [[0.011, 0.001, 0.031], [-0.024, 0.021, -0.027], [-0.002, -0.024, -0.019], [0.026, -0.007, 0.029], [-0.086, -0.007, -0.036], [0.054, 0.687, -0.074], [0.142, -0.1, 0.118], [1.748, 4.801, 0.519], [0.002, -0.004, 0.002], [-0.012, -0.002, -0.016], [0.012, 0.0, 0.018], [-0.01, -0.005, -0.004], [0.003, 0.004, -0.007], [0.003, -0.001, 0.0], [0.004, -0.002, -0.005], [0.006, 0.005, 0.014], [0.006, 0.017, -0.004], [-0.006, 0.0, 0.006], [-0.005, 0.006, -0.018], [-0.001, -0.02, -0.007], [-1.871, -5.366, -0.518]]}

CP(C)/C=C/[C@H]1C[C@@H]1CCl:

{"atoms": ["C", "P", "C", "C", "C", "C", "C", "C", "C", "Cl", "H", "H", "H", "H", "H", "H", "H", "H", "H", "H", "H", "H", "H", "H"],
 "positions": [[-2.514, -0.956, 1.963], [-1.192, -2.026, 1.261], [-2.229, -2.993, 0.091], [-0.464, -0.845, 0.095], [0.849, -0.585, 0.089], [1.538, 0.396, -0.779], [0.796, 1.465, -1.527], [1.616, 1.843, -0.332], [2.9, 2.576, -0.526], [2.616, 4.334, -0.742], [-3.185, -1.565, 2.57], [-3.096, -0.464, 1.181], [-2.068, -0.198, 2.604], [-2.828, -2.346, -0.553], [-1.592, -3.621, -0.53], [-2.897, -3.642, 0.657], [-1.119, -0.336, -0.61], [1.483, -1.119, 0.791], [2.439, 0.024, -1.253], [1.291, 1.836, -2.787], [-0.277, 1.507, -1.43], [1.07, 2.086, 0.569], [3.414, 2.235, -1.422], [3.563, 2.478, 0.328]],
 "forces": [[-0.014, 0.009, 0.003], [-0.002, 0.007, 0.011], [-0.014, -0.01, -0.016], [0.035, 0.013, 0.005], [-0.066, -0.038, -0.013], [0.063, 0.005, -0.169], [1.61, 1.029, -3.589], [0.086, 0.085, -0.228], [0.034, 0.024, 0.031], [0.0, -0.027, 0.006], [0.016, 0.011, -0.011], [0.006, -0.009, 0.01], [-0.005, -0.012, -0.001], [0.007, -0.005, 0.007], [0.003, 0.005, -0.002], [-0.002, 0.001, 0.001], [-0.005, 0.002, -0.003], [0.005, 0.008, -0.009], [0.0, 0.007, 0.025], [-1.701, -1.217, 4.212], [0.007, 0.078, -0.263], [-0.041, 0.04, -0.008], [-0.02, -0.011, -0.012], [-0.002, 0.007, 0.014]]}

COC(=O)C/C(O)=C\[C@H]1CO1:

{"atoms": ["C", "O", "C", "O", "C", "C", "O", "C", "C", "C", "O", "H", "H", "H", "H", "H", "H", "H", "H", "H", "H"],
 "positions": [[0.932, 2.842, 2.143], [0.927, 1.488, 1.668], [-0.268, 1.023, 1.316], [-1.282, 1.686, 1.378], [-0.211, -0.419, 0.885], [-1.237, -0.763, -0.158], [-2.513, -0.37, 0.11], [-0.997, -1.482, -1.257], [0.307, -2.049, -1.667], [1.077, -1.461, -2.767], [1.498, -1.294, -1.411], [0.068, 2.974, 3.253], [0.608, 3.515, 1.354], [1.959, 3.043, 2.425], [-0.42, -1.007, 1.785], [0.79, -0.656, 0.546], [-2.46, 0.433, 0.653], [-1.844, -1.708, -1.893], [0.444, -3.114, -1.502], [1.722, -2.088, -3.369], [0.7, -0.562, -3.235]],
 "forces": [[-2.262, 0.049, 2.922], [-0.001, 0.423, 0.294], [-0.218, -0.037, -0.072], [0.061, -0.05, -0.02], [0.016, 0.006, 0.032], [-0.039, 0.025, 0.017], [0.015, 0.004, 0.006], [0.026, -0.02, -0.017], [0.001, -0.006, -0.01], [0.002, -0.009, 0.015], [0.003, 0.001, -0.007], [2.799, -0.378, -3.582], [-0.25, 0.01, 0.215], [-0.143, -0.019, 0.229], [-0.001, 0.0, -0.003], [0.01, -0.007, -0.003], [-0.001, -0.008, -0.01], [-0.008, -0.003, -0.004], [-0.003, 0.004, 0.0], [-0.003, -0.001, 0.004], [-0.004, 0.013, -0.004]]}

CC(=O)O[C@H](N)C[Si](C)(C)C:

{"atoms": ["C", "C", "O", "O", "C", "N", "C", "Si", "C", "C", "C", "H", "H", "H", "H", "H", "H", "H", "H", "H", "H", "H", "H", "H", "H", "H", "H", "H"],
 "positions": [[-2.112, -2.715, -0.611], [-2.177, -1.233, -0.833], [-3.195, -0.587, -0.903], [-0.95, -0.703, -0.941], [-0.905, 0.759, -1.129], [-1.351, 1.172, -2.413], [0.532, 1.145, -0.864], [1.229, 0.592, 0.801], [-0.098, 0.756, 2.108], [2.661, 1.719, 1.214], [1.842, -1.169, 0.726], [-1.506, -2.959, 0.521], [-1.532, -3.183, -1.403], [-3.117, -3.122, -0.587], [-1.58, 1.175, -0.384], [-2.313, 0.905, -2.568], [-0.767, 0.797, -3.148], [1.16, 0.748, -1.668], [0.594, 2.233, -0.931], [-0.469, 1.781, 2.171], [-0.948, 0.105, 1.9], [0.293, 0.486, 3.089], [3.439, 1.664, 0.451], [2.338, 2.759, 1.287], [3.114, 1.443, 2.168], [2.619, -1.279, -0.033], [1.034, -1.856, 0.478], [2.27, -1.471, 1.684]],
 "forces": [[1.57, -0.595, 2.97], [0.205, -0.029, 0.196], [-0.055, -0.032, -0.014], [-0.024, 0.012, -0.017], [0.004, -0.002, 0.004], [-0.047, -0.002, -0.007], [-0.007, -0.025, 0.009], [-0.01, 0.003, 0.018], [0.006, 0.012, -0.016], [0.004, 0.016, 0.011], [0.008, -0.001, -0.009], [-1.854, 0.747, -3.459], [0.114, -0.044, 0.162], [0.049, -0.044, 0.174], [0.001, -0.005, -0.007], [0.034, 0.009, 0.005], [0.009, -0.004, -0.008], [0.006, -0.006, -0.012], [-0.002, 0.022, 0.002], [-0.001, -0.005, -0.001], [-0.008, -0.007, -0.003], [0.007, -0.002, 0.01], [-0.003, 0.003, 0.0], [0.006, -0.016, -0.001], [-0.005, 0.0, -0.01], [-0.003, -0.002, 0.006], [-0.005, -0.002, -0.001], [0.001, 0.0, 0.0]]}